**Calculated deprotonation enthalpies (isolated molecules, 298.15 K, from a machine-learned potential, ±3 kJ/mol)**

Nc1oc(C(=O)O)cc1CO

ion formed	atom	deprotonation enthalpy (kJ/mol)
[NH-]c1oc(C(=O)O)cc1CO	N	1424.3
Nc1oc(C(=O)[O-])cc1CO	O	1424.7

O=[N+]([O-])c1ccc(-c2ccnc(O)c2)cc1

ion formed	atom	deprotonation enthalpy (kJ/mol)
O=[N+]([O-])c1ccc(-c2ccnc([O-])c2)cc1	O	1413.5

CC(=O)OCC(=O)NCc1ccccc1

ion formed	atom	deprotonation enthalpy (kJ/mol)
CC(=O)OCC(=O)[N-]Cc1ccccc1	N	1459.0
[CH2-]C(=O)OCC(=O)NCc1ccccc1	C	1492.1
CC(=O)O[CH-]C(=O)NCc1ccccc1	C	1535.5

NCCC#CCC(=O)O

ion formed	atom	deprotonation enthalpy (kJ/mol)
NCCC#CCC(=O)[O-]	O	1410.0
NCCC#C[CH-]C(=O)O	C	1467.0

C=CNc1ncc2c[nH]c(B(O)O)c2n1

ion formed	atom	deprotonation enthalpy (kJ/mol)
C=CNc1ncc2c[n-]c(B(O)O)c2n1	N	1408.1
C=C[N-]c1ncc2c[nH]c(B(O)O)c2n1	N	1467.5
C=CNc1ncc2c[nH]c(B([O-])O)c2n1	O	1485.6

CC(=O)NCC=Cc1cccc(N(C)C)c1

ion formed	atom	deprotonation enthalpy (kJ/mol)
CC(=O)[N-]CC=Cc1cccc(N(C)C)c1	N	1490.3
[CH2-]C(=O)NCC=Cc1cccc(N(C)C)c1	C	1561.9

O=C(O)CC1C=CCC1

ion formed	atom	deprotonation enthalpy (kJ/mol)
O=C([O-])CC1C=CCC1	O	1440.4
O=C(O)[CH-]C1C=CCC1	C	1533.7